Bond dissociation enthalpies, calculated (isolated molecules, 298.15 K, from a machine-learned potential, ±2 kJ/mol):

NCNS(=O)(=O)c1cccc(C=O)c1

bond: radicals formed, bond dissociation enthalpy (kJ/mol)
- N-S: [NH]CN + O=Cc1cccc([S](=O)=O)c1, 307.8
- C-S: NCN[S](=O)=O + O=Cc1c[c]ccc1, 345.5
- C-N: amino radical ([NH2]) + [CH2]NS(=O)(=O)c1cccc(C=O)c1, 349.2
- C-N: [CH2]N + [NH]S(=O)(=O)c1cccc(C=O)c1, 366.3
- C-H: N[CH]NS(=O)(=O)c1cccc(C=O)c1 + hydrogen atom ([H]), 379.3
- C-H: NCNS(=O)(=O)c1cccc([C]=O)c1 + hydrogen atom ([H]), 382.8
- C-C: NCNS(=O)(=O)c1c[c]ccc1 + formyl radical ([CH]=O), 412.1
- N-H: [NH]CNS(=O)(=O)c1cccc(C=O)c1 + hydrogen atom ([H]), 427.7
- N-H: NC[N]S(=O)(=O)c1cccc(C=O)c1 + hydrogen atom ([H]), 430.3
- C-H: NCNS(=O)(=O)c1c[c]cc(C=O)c1 + hydrogen atom ([H]), 474.3
- C-H: NCNS(=O)(=O)c1cc[c]c(C=O)c1 + hydrogen atom ([H]), 478.0
- C-H: NCNS(=O)(=O)c1[c]ccc(C=O)c1 + hydrogen atom ([H]), 478.5
- C-H: NCNS(=O)(=O)c1[c]c(C=O)ccc1 + hydrogen atom ([H]), 480.7

NCNS(=O)(=O)c1cccc(CN)c1

- C-N: [CH2]c1cccc(S(=O)(=O)NCN)c1 + amino radical ([NH2]), 302.5
- N-S: [NH]CN + NCc1cccc([S](=O)=O)c1, 305.2
- C-H: N[CH]c1cccc(S(=O)(=O)NCN)c1 + hydrogen atom ([H]), 333.8
- C-N: amino radical ([NH2]) + [CH2]NS(=O)(=O)c1cccc(CN)c1, 349.3
- C-S: NCN[S](=O)=O + NCc1c[c]ccc1, 350.5
- C-N: [CH2]N + [NH]S(=O)(=O)c1cccc(CN)c1, 355.7
- C-H: N[CH]NS(=O)(=O)c1cccc(CN)c1 + hydrogen atom ([H]), 388.4
- C-C: NCNS(=O)(=O)c1c[c]ccc1 + [CH2]N, 402.1
- N-H: [NH]Cc1cccc(S(=O)(=O)NCN)c1 + hydrogen atom ([H]), 420.2
- N-H: [NH]CNS(=O)(=O)c1cccc(CN)c1 + hydrogen atom ([H]), 425.7
- N-H: NC[N]S(=O)(=O)c1cccc(CN)c1 + hydrogen atom ([H]), 427.7
- C-H: NCNS(=O)(=O)c1c[c]cc(CN)c1 + hydrogen atom ([H]), 472.3
- C-H: NCNS(=O)(=O)c1cc[c]c(CN)c1 + hydrogen atom ([H]), 473.0
- C-H: NCNS(=O)(=O)c1[c]c(CN)ccc1 + hydrogen atom ([H]), 477.1
- C-H: NCNS(=O)(=O)c1[c]ccc(CN)c1 + hydrogen atom ([H]), 478.8

NCNS(=O)(=O)c1cccc(CO)c1

- N-S: [NH]CN + O=[S](=O)c1cccc(CO)c1, 304.7
- C-O: [CH2]c1cccc(S(=O)(=O)NCN)c1 + hydroxyl radical ([OH]), 333.4
- C-H: NCNS(=O)(=O)c1cccc([CH]O)c1 + hydrogen atom ([H]), 345.8
- C-S: NCN[S](=O)=O + OCc1c[c]ccc1, 347.1
- C-N: amino radical ([NH2]) + [CH2]NS(=O)(=O)c1cccc(CO)c1, 349.3
- C-N: [CH2]N + [NH]S(=O)(=O)c1cccc(CO)c1, 352.6
- C-H: N[CH]NS(=O)(=O)c1cccc(CO)c1 + hydrogen atom ([H]), 380.0
- C-C: NCNS(=O)(=O)c1c[c]ccc1 + [CH2]O, 415.2
- N-H: [NH]CNS(=O)(=O)c1cccc(CO)c1 + hydrogen atom ([H]), 424.5
- N-H: NC[N]S(=O)(=O)c1cccc(CO)c1 + hydrogen atom ([H]), 428.7
- O-H: NCNS(=O)(=O)c1cccc(C[O])c1 + hydrogen atom ([H]), 439.5
- C-H: NCNS(=O)(=O)c1cc[c]c(CO)c1 + hydrogen atom ([H]), 472.8
- C-H: NCNS(=O)(=O)c1c[c]cc(CO)c1 + hydrogen atom ([H]), 473.6
- C-H: NCNS(=O)(=O)c1[c]c(CO)ccc1 + hydrogen atom ([H]), 479.0
- C-H: NCNS(=O)(=O)c1[c]ccc(CO)c1 + hydrogen atom ([H]), 479.7

NCNS(=O)(=O)c1cccc(Cl)c1

- N-S: [NH]CN + O=[S](=O)c1cccc(Cl)c1, 308.0
- C-S: NCN[S](=O)=O + Clc1c[c]ccc1, 345.5
- C-N: amino radical ([NH2]) + [CH2]NS(=O)(=O)c1cccc(Cl)c1, 349.6
- C-N: [CH2]N + [NH]S(=O)(=O)c1cccc(Cl)c1, 355.6
- C-H: N[CH]NS(=O)(=O)c1cccc(Cl)c1 + hydrogen atom ([H]), 382.2
- C-Cl: NCNS(=O)(=O)c1c[c]ccc1 + chlorine atom ([Cl]), 403.4
- N-H: NC[N]S(=O)(=O)c1cccc(Cl)c1 + hydrogen atom ([H]), 421.8
- N-H: [NH]CNS(=O)(=O)c1cccc(Cl)c1 + hydrogen atom ([H]), 425.9
- C-H: NCNS(=O)(=O)c1c[c]cc(Cl)c1 + hydrogen atom ([H]), 474.3
- C-H: NCNS(=O)(=O)c1cc[c]c(Cl)c1 + hydrogen atom ([H]), 480.7
- C-H: NCNS(=O)(=O)c1[c]ccc(Cl)c1 + hydrogen atom ([H]), 481.2
- C-H: NCNS(=O)(=O)c1[c]c(Cl)ccc1 + hydrogen atom ([H]), 485.0

NCNS(=O)(=O)c1cccc(S)c1

- N-S: [NH]CN + O=[S](=O)c1cccc(S)c1, 307.0
- S-H: NCNS(=O)(=O)c1cccc([S])c1 + hydrogen atom ([H]), 342.2
- C-S: NCN[S](=O)=O + Sc1c[c]ccc1, 347.7
- C-N: amino radical ([NH2]) + [CH2]NS(=O)(=O)c1cccc(S)c1, 349.5
- C-N: [CH2]N + [NH]S(=O)(=O)c1cccc(S)c1, 364.9
- C-S: NCNS(=O)(=O)c1c[c]ccc1 + sulfanyl radical ([SH]), 367.8
- C-H: N[CH]NS(=O)(=O)c1cccc(S)c1 + hydrogen atom ([H]), 380.1
- N-H: [NH]CNS(=O)(=O)c1cccc(S)c1 + hydrogen atom ([H]), 425.6
- N-H: NC[N]S(=O)(=O)c1cccc(S)c1 + hydrogen atom ([H]), 429.1
- C-H: NCNS(=O)(=O)c1c[c]cc(S)c1 + hydrogen atom ([H]), 473.6
- C-H: NCNS(=O)(=O)c1cc[c]c(S)c1 + hydrogen atom ([H]), 476.0
- C-H: NCNS(=O)(=O)c1[c]c(S)ccc1 + hydrogen atom ([H]), 478.4
- C-H: NCNS(=O)(=O)c1[c]ccc(S)c1 + hydrogen atom ([H]), 480.9

NCNS(=O)(=O)c1cccc([N+](=O)[O-])c1

- C-N: NCNS(=O)(=O)c1c[c]ccc1 + O=[N+][O-], 301.9
- N-S: [NH]CN + O=[N+]([O-])c1cccc([S](=O)=O)c1, 311.5
- C-S: NCN[S](=O)=O + O=[N+]([O-])c1c[c]ccc1, 344.4
- C-N: amino radical ([NH2]) + [CH2]NS(=O)(=O)c1cccc([N+](=O)[O-])c1, 350.8
- C-N: [CH2]N + [NH]S(=O)(=O)c1cccc([N+](=O)[O-])c1, 357.9
- C-H: N[CH]NS(=O)(=O)c1cccc([N+](=O)[O-])c1 + hydrogen atom ([H]), 380.0
- N-H: [NH]CNS(=O)(=O)c1cccc([N+](=O)[O-])c1 + hydrogen atom ([H]), 427.7
- N-H: NC[N]S(=O)(=O)c1cccc([N+](=O)[O-])c1 + hydrogen atom ([H]), 433.3
- C-H: NCNS(=O)(=O)c1c[c]cc([N+](=O)[O-])c1 + hydrogen atom ([H]), 476.6
- C-H: NCNS(=O)(=O)c1[c]ccc([N+](=O)[O-])c1 + hydrogen atom ([H]), 480.4
- C-H: NCNS(=O)(=O)c1cc[c]c([N+](=O)[O-])c1 + hydrogen atom ([H]), 485.6
- C-H: NCNS(=O)(=O)c1[c]c([N+](=O)[O-])ccc1 + hydrogen atom ([H]), 489.4